A distorted molecule: computed positions (Å) and forces (kcal/mol/Å, ±0.2); atoms in the order of the SMILES, hydrogens last

CC(C)[C@H]1O[C@@H]1[SiH3]

Energy above the relaxed shape: 23.2 kcal/mol

atom x y z Fx Fy Fz
C1 -1.440 -0.910 1.146 0.2 0.3 0.6
C2 -1.030 0.380 0.445 5.9 -3.7 6.7
C3 -2.166 0.940 -0.401 1.1 -0.3 -1.4
C4 0.177 0.138 -0.416 -57.2 -20.2 -33.5
O5 0.913 1.291 -0.808 -10.5 16.6 -39.0
C6 1.531 0.259 -0.111 29.9 64.5 172.5
Si7 2.997 -0.556 -0.663 34.6 -26.4 -29.8
H8 -0.641 -1.287 1.785 -0.2 0.2 -0.1
H9 -2.323 -0.749 1.762 0.2 -0.2 -0.1
H10 -1.681 -1.683 0.415 -0.3 -0.2 -0.3
H11 -0.745 1.125 1.193 0.8 0.0 0.4
H12 -3.034 1.170 0.217 0.7 -0.2 0.5
H13 -1.857 1.850 -0.913 0.0 0.1 -0.2
H14 -2.476 0.213 -1.154 0.3 0.2 0.0
H15 0.033 -0.582 -1.221 -12.4 5.0 -7.1
H16 1.608 0.704 1.115 5.9 -35.0 -68.3
H17 4.157 0.351 -0.755 -2.2 1.4 1.7
H18 2.601 -1.006 -2.009 6.6 -4.3 -4.7
H19 3.367 -1.720 0.169 -3.1 2.3 1.9

Bond to hydrogen, length, relaxed length, force on H away from its neighbour:
C1–H8 1.090 1.090 -0.3
C1–H9 1.089 1.089 -0.2
C1–H10 1.091 1.091 0.4
C2–H11 1.094 1.094 0.5
C3–H12 1.090 1.090 -0.3
C3–H13 1.089 1.089 0.2
C3–H14 1.092 1.092 -0.2
C4–H15 1.090 1.090 3.6
C6–H16 1.307 1.089 -75.7
Si7–H17 1.475 1.475 -1.0
Si7–H18 1.473 1.473 3.8
Si7–H19 1.478 1.478 -1.5